Computed enthalpies of isomers (gas phase, 298.15 K)

**C6H7BrO3 (±0.2 kcal/mol)**

| isomer | ΔH relative to the lowest isomer listed (kcal/mol) |
| --- | --- |
| O=C(/C=C(\O)Br)C[C@H]1CO1 | 0.0 |
| O=C(/C=C(/O)Br)C[C@H]1CO1 | 11.5 |

**C16H23F2NO3S2 (±0.3 kcal/mol)**

| isomer | ΔH relative to the lowest isomer listed (kcal/mol) |
| --- | --- |
| CO[C@H]1SC[C@H]([C@H](OCS)c2c(F)cc(O)nc2F)C[C@H]1C(C)C | 0.0 |
| CO[C@H]1SC[C@H]([C@H](OCS)c2c(F)cc(O)nc2F)C[C@@H]1C(C)C | 2.7 |
| CO[C@H]1SC[C@H]([C@@H](OCS)c2c(F)cc(O)nc2F)C[C@H]1C(C)C | 4.6 |
| CO[C@H]1SC[C@H]([C@@H](OCS)c2c(F)cc(O)nc2F)C[C@@H]1C(C)C | 4.7 |

**C13H14OS (±0.2 kcal/mol)**

| isomer | ΔH relative to the lowest isomer listed (kcal/mol) |
| --- | --- |
| C#CC[C@H](C=C)OC/C=C/c1cccs1 | 0.0 |
| C#CC[C@H](C=C)OC/C=C\c1cccs1 | 1.9 |

**C9H13F3O3 (±0.7 kcal/mol)**

| isomer | ΔH relative to the lowest isomer listed (kcal/mol) |
| --- | --- |
| CC(=O)O[C@@H]1CC[C@@H](OC(F)(F)F)CC1 | 0.0 |
| CC(C)(C)CC(=O)OC(=O)CC(F)(F)F | 2.6 |
| COC(=O)[C@@H]1CC[C@@H](OC(F)(F)F)CC1 | 5.2 |
| CC(C)(C)[C@H]1C(=O)OC[C@@H]1OC(F)(F)F | 8.8 |
| CC(C)(C)[C@H]1COC(=O)[C@@H]1OC(F)(F)F | 13.2 |
| CC(=O)[C@H]1CCCC[C@H](OC(F)(F)F)O1 | 20.4 |
| CC(C)(C)/C=C/C(=O)OCOC(F)(F)F | 20.6 |
| CC(C)(C)[C@H](O)/C=C/C(=O)OC(F)(F)F | 20.7 |
| C=C[C@H](OC(=O)CC(C)C)OC(F)(F)F | 23.2 |
| CC(C)(C)C(=O)/C=C/[C@H](O)OC(F)(F)F | 28.6 |
| C=C[C@H](OC/C=C/COC)OC(F)(F)F | 70.2 |

**C7H11NO3S (±0.2 kcal/mol)**

| isomer | ΔH relative to the lowest isomer listed (kcal/mol) |
| --- | --- |
| C=C(CO/C=C/C(N)=O)[S@](C)=O | 0.0 |
| C=C(CO/C=C\C(N)=O)[S@](C)=O | 1.5 |

**C9H15Br (±0.2 kcal/mol)**

| isomer | ΔH relative to the lowest isomer listed (kcal/mol) |
| --- | --- |
| Br[C@H]1CC[C@H](C2CCC2)C1 | 0.0 |
| Br[C@H]1CC[C@@H](C2CCC2)C1 | 0.1 |